Bond lengths and angles, computed (isolated molecules, atoms numbered as in the SMILES, hydrogens last)

**CCn1nc2c(F)c(N)c(COc3nnco3)c(F)c2n1**

bond: length (Å)
C1-C2: 1.517
C2-N3: 1.455
N3:N4: 1.325
N4:C5: 1.349
C5:C6: 1.402
C6-F7: 1.344
C6:C8: 1.374
C8-N9: 1.390
C8:C10: 1.441
C10-C11: 1.498
C11-O12: 1.456
O12-C13: 1.308
C13:N14: 1.292
N14:N15: 1.407
N15:C16: 1.281
C16:O17: 1.363
C10:C18: 1.370
C18-F19: 1.336
C18:C20: 1.403
C20:N21: 1.349
N21:N3: 1.316
C20:C5: 1.411
O17:C13: 1.344
C1-H22: 1.088
C1-H23: 1.088
C1-H24: 1.088
C2-H25: 1.086
C2-H26: 1.086
N9-H27: 1.008
N9-H28: 1.015
C11-H29: 1.084
C11-H30: 1.087
C16-H31: 1.074

angle: value (degrees)
C1-C2-N3: 110.9
C2-N3-N4: 120.6
C2-N3-N21: 121.1
N4-N3-N21: 118.2
N3-N4-C5: 102.5
N4-C5-C6: 131.6
N4-C5-C20: 108.2
C6-C5-C20: 120.2
C5-C6-F7: 120.2
C5-C6-C8: 120.4
F7-C6-C8: 119.3
C6-C8-N9: 120.6
C6-C8-C10: 119.3
N9-C8-C10: 120.0

**Nc1ccc(N)c(CO)c1**

bond: length (Å)
N1-C2: 1.407
C2:C3: 1.392
C3:C4: 1.389
C4:C5: 1.393
C5-N6: 1.401
C5:C7: 1.402
C7-C8: 1.499
C8-O9: 1.431
C7:C10: 1.391
C10:C2: 1.394
N1-H11: 1.007
N1-H12: 1.007
C3-H13: 1.083
C4-H14: 1.083
N6-H15: 1.007
N6-H16: 1.010
C8-H17: 1.090
C8-H18: 1.092
O9-H19: 0.960
C10-H20: 1.084

angle: value (degrees)
N1-C2-C3: 121.0
N1-C2-C10: 120.8
C3-C2-C10: 118.0
C2-C3-C4: 120.8
C3-C4-C5: 121.2
C4-C5-N6: 121.7
C4-C5-C7: 118.4
N6-C5-C7: 119.8
C5-C7-C8: 119.5
C5-C7-C10: 119.9
C8-C7-C10: 120.6
C7-C8-O9: 112.6
C7-C10-C2: 121.7

**C/C([SiH3])=C\C(N)=O**

bond: length (Å)
C1-C2: 1.505
C2-Si3: 1.867
C2=C4: 1.345
C4-C5: 1.490
C5-N6: 1.365
C5=O7: 1.218
C1-H8: 1.092
C1-H9: 1.091
C1-H10: 1.084
Si3-H11: 1.477
Si3-H12: 1.476
Si3-H13: 1.477
C4-H14: 1.086
N6-H15: 1.001
N6-H16: 1.003

angle: value (degrees)
C1-C2-Si3: 116.9
C1-C2-C4: 125.0
Si3-C2-C4: 118.1
C2-C4-C5: 125.7
C4-C5-N6: 113.7
C4-C5-O7: 124.6
N6-C5-O7: 121.7